## Vibrations (computed, isolated molecules, harmonic)

### C=C(C=O)[C@@]1(C#CNC(=O)N[C@H]2Cc3n[nH]nc32)CC[C@@H]1CN, C15H18N6O2

Vibrational wavenumbers, cm⁻¹: 14, 24, 42, 48, 59, 69, 90, 95, 106, 119, 125, 159, 184, 189, 197, 216, 234, 280, 285, 303, 308, 339, 354, 371, 384, 448, 462, 483, 492, 523, 534, 540, 580, 591, 638, 644, 674, 679, 680, 708, 728, 756, 763, 780, 801, 847, 868, 869, 883, 941, 947, 958, 966, 972, 983, 1013, 1018, 1026, 1028, 1095, 1103, 1118, 1124, 1126, 1134, 1139, 1169, 1190, 1204, 1218, 1226, 1238, 1263, 1267, 1286, 1296, 1330, 1335, 1364, 1382, 1397, 1400, 1409, 1422, 1443, 1449, 1462, 1484, 1485, 1488, 1503, 1504, 1550, 1573, 1666, 1673, 1738, 1782, 2313, 2952, 3028, 3048, 3069, 3071, 3075, 3086, 3109, 3130, 3148, 3148, 3158, 3241, 3513, 3570, 3599, 3638, 3687
Zero-point energy: 861 kJ/mol
Entropy at 298.15 K (vibrations below 60 cm^-1 counted as 60): 653.6 J/(mol K)
Rotational constants (GHz): 0.564, 0.126, 0.116

### CC(C)(C)c1ccc(C(C)(C)C)cc1, C14H22

Vibrational wavenumbers, cm⁻¹: 35, 60, 65, 152, 160, 229, 232, 242, 260, 278, 292, 302, 318, 332, 336, 348, 360, 384, 397, 416, 447, 476, 481, 514, 586, 624, 650, 754, 762, 850, 851, 854, 869, 945, 946, 955, 956, 960, 961, 971, 987, 1034, 1045, 1051, 1054, 1055, 1126, 1146, 1160, 1223, 1236, 1246, 1246, 1251, 1312, 1313, 1322, 1346, 1397, 1399, 1399, 1403, 1429, 1429, 1438, 1487, 1487, 1490, 1490, 1494, 1495, 1509, 1509, 1513, 1513, 1525, 1526, 1556, 1610, 1662, 3027, 3027, 3028, 3028, 3032, 3033, 3102, 3102, 3103, 3103, 3109, 3109, 3109, 3110, 3114, 3114, 3116, 3116, 3173, 3174, 3204, 3206
Zero-point energy: 854 kJ/mol
Entropy at 298.15 K (vibrations below 60 cm^-1 counted as 60): 495.6 J/(mol K)
Rotational constants (GHz): 1.664, 0.334, 0.316